**Vibrations, calculated (isolated molecules, harmonic)**

CC(C)(C)N1CC[C@@H]2O[C@@H](CNc3nc[nH]n3)C[C@H]2C1, C14H25N5O:

Vibrational wavenumbers, cm⁻¹: 18, 26, 35, 48, 61, 81, 129, 167, 184, 225, 241, 254, 262, 270, 283, 310, 323, 339, 346, 367, 390, 399, 453, 463, 468, 481, 496, 526, 539, 569, 600, 639, 659, 676, 753, 757, 776, 820, 847, 866, 870, 910, 925, 926, 942, 957, 966, 978, 990, 995, 1000, 1036, 1045, 1046, 1060, 1075, 1096, 1114, 1138, 1146, 1150, 1156, 1164, 1169, 1190, 1204, 1217, 1245, 1261, 1264, 1268, 1277, 1296, 1297, 1311, 1330, 1338, 1345, 1349, 1359, 1369, 1382, 1396, 1402, 1407, 1412, 1421, 1428, 1437, 1467, 1476, 1485, 1491, 1491, 1493, 1497, 1502, 1504, 1510, 1512, 1519, 1534, 1570, 1612, 2915, 2924, 2934, 3027, 3034, 3038, 3043, 3044, 3048, 3051, 3068, 3105, 3107, 3110, 3111, 3115, 3115, 3117, 3121, 3124, 3131, 3139, 3268, 3597, 3693
Zero-point energy: 250.0 kcal/mol
Entropy at 298.15 K (vibrations below 60 cm^-1 counted as 60): 586.4 J/(mol K)
Rotational constants (GHz): 1.202, 0.117, 0.114

CC(C)(C)N1CC[C@@H]2O[C@H](CNc3nc[nH]n3)C[C@H]2C1, C14H25N5O:

Vibrational wavenumbers, cm⁻¹: 19, 22, 37, 49, 77, 120, 132, 159, 170, 198, 218, 244, 261, 265, 282, 308, 327, 342, 346, 354, 385, 408, 459, 465, 468, 477, 491, 521, 536, 566, 643, 656, 669, 716, 756, 773, 815, 828, 844, 854, 870, 910, 915, 926, 942, 950, 957, 979, 990, 991, 1009, 1037, 1045, 1050, 1057, 1077, 1098, 1103, 1122, 1151, 1154, 1158, 1167, 1180, 1190, 1206, 1214, 1245, 1251, 1262, 1270, 1283, 1291, 1300, 1310, 1319, 1331, 1341, 1350, 1360, 1379, 1395, 1396, 1402, 1403, 1410, 1419, 1427, 1442, 1462, 1485, 1491, 1491, 1494, 1494, 1499, 1506, 1508, 1509, 1513, 1519, 1534, 1562, 1614, 2918, 2921, 2934, 3007, 3024, 3033, 3039, 3044, 3048, 3051, 3058, 3098, 3103, 3107, 3111, 3115, 3117, 3118, 3120, 3125, 3133, 3140, 3267, 3589, 3694
Zero-point energy: 250.0 kcal/mol
Entropy at 298.15 K (vibrations below 60 cm^-1 counted as 60): 584.6 J/(mol K)
Rotational constants (GHz): 0.726, 0.139, 0.131

CO[C@@H](CCNC(C)=O)COC(C)=O, C9H17NO4:

Vibrational wavenumbers, cm⁻¹: 28, 35, 40, 63, 64, 82, 88, 103, 114, 128, 188, 202, 260, 273, 308, 348, 359, 396, 448, 502, 515, 536, 578, 620, 624, 673, 686, 813, 848, 893, 915, 947, 995, 1007, 1021, 1060, 1074, 1084, 1084, 1124, 1136, 1149, 1166, 1187, 1233, 1234, 1286, 1292, 1309, 1331, 1347, 1374, 1399, 1405, 1410, 1416, 1437, 1480, 1480, 1482, 1484, 1486, 1488, 1490, 1498, 1507, 1517, 1586, 1742, 1771, 2987, 3000, 3045, 3051, 3054, 3056, 3068, 3097, 3101, 3128, 3138, 3143, 3143, 3148, 3165, 3184, 3586
Zero-point energy: 166.3 kcal/mol
Entropy at 298.15 K (vibrations below 60 cm^-1 counted as 60): 552.9 J/(mol K)
Rotational constants (GHz): 0.759, 0.500, 0.336

COC[C@@H](C)c1cccc(NC(C)=O)n1, C11H16N2O2:

Vibrational wavenumbers, cm⁻¹: 22, 32, 42, 62, 85, 91, 122, 149, 177, 201, 224, 234, 244, 298, 335, 344, 376, 438, 476, 504, 556, 570, 596, 647, 665, 689, 764, 775, 826, 895, 916, 927, 974, 988, 1003, 1012, 1013, 1028, 1058, 1097, 1103, 1127, 1153, 1175, 1182, 1190, 1226, 1244, 1252, 1269, 1288, 1324, 1332, 1390, 1405, 1405, 1419, 1446, 1479, 1480, 1494, 1498, 1500, 1500, 1508, 1514, 1525, 1563, 1628, 1649, 1761, 2976, 2993, 3018, 3040, 3047, 3056, 3060, 3118, 3126, 3133, 3140, 3164, 3191, 3209, 3261, 3627
Zero-point energy: 163.9 kcal/mol
Entropy at 298.15 K (vibrations below 60 cm^-1 counted as 60): 534.1 J/(mol K)
Rotational constants (GHz): 0.938, 0.309, 0.290

COC(=O)C/N=C/C(F)F, C5H7F2NO2:

Vibrational wavenumbers, cm⁻¹: 12, 34, 71, 88, 148, 176, 226, 252, 294, 357, 445, 481, 536, 604, 616, 740, 898, 972, 1004, 1036, 1084, 1102, 1137, 1175, 1186, 1217, 1235, 1259, 1336, 1378, 1383, 1428, 1480, 1495, 1497, 1508, 1742, 1808, 3016, 3067, 3070, 3138, 3142, 3154, 3187
Zero-point energy: 78.9 kcal/mol
Entropy at 298.15 K (vibrations below 60 cm^-1 counted as 60): 432.5 J/(mol K)
Rotational constants (GHz): 3.986, 0.507, 0.462

C#Cc1ccc(F)nn1, C6H3FN2:

Vibrational wavenumbers, cm⁻¹: 98, 143, 245, 375, 416, 449, 479, 530, 564, 651, 655, 676, 727, 777, 858, 859, 995, 1052, 1116, 1184, 1241, 1294, 1358, 1468, 1597, 1628, 2179, 3215, 3231, 3462
Zero-point energy: 47.9 kcal/mol
Entropy at 298.15 K (vibrations below 60 cm^-1 counted as 60): 350.3 J/(mol K)
Rotational constants (GHz): 5.974, 1.027, 0.876